Isomers of C15H18O2, calculated (isolated molecules, 298.15 K, machine-learned potential, ±1.1 kJ/mol):

isomer: enthalpy above the lowest of these (kJ/mol)
- C=C[C@H](OC/C=C/C(C)=O)c1ccc(C)cc1: 0.0
- C=C[C@H](OC/C=C\C(C)=O)c1ccc(C)cc1: 5.8